# Geometry (calculated, gas phase, Å, at the energy minimum)

## C[Si](C)(C)OCN(OC(F)F)[C@@](CO)(C(N)=O)c1ccccc1, C14H22F2N2O4Si

Rotational constants (GHz): 0.336, 0.186, 0.161

45
C[Si](C)(C)OCN(OC(F)F)[C@@](CO)(C(N)=O)c1ccccc1 C14H22F2N2O4Si
H 2.5516 4.5175 -1.5318
H 0.7453 -1.4430 1.4920
H 1.5031 1.0894 1.7486
H -0.9684 1.7887 -0.5651
F 2.2505 -1.4221 -2.7474
C -1.3033 -0.6840 -0.0896
H -0.1750 4.5592 -0.0368
H 0.6742 4.5333 1.5073
O -2.4020 1.3453 0.9158
H 1.1781 -3.6442 2.5028
H -0.3102 -5.5597 1.9977
N -0.0550 -0.0549 -0.5813
H 3.0503 1.0390 0.9063
H -0.6343 1.1578 -2.2021
H 3.4727 4.4314 -0.0276
C 1.8495 -0.9729 -1.5506
C 0.0832 -2.2704 1.2814
Si 1.5954 2.8339 -0.0059
C 2.9497 3.8377 -0.7786
F 2.2432 -1.8784 -0.6355
C 0.3306 -3.5149 1.8447
C -1.5877 -4.4113 0.7113
H -2.4933 -0.5685 1.6771
C -2.4498 -0.7135 -1.1240
H 2.7449 2.2901 2.1091
H -2.2448 -5.2392 0.4857
C 2.2865 1.7071 1.3080
O 0.4771 -0.9044 -1.6337
H -0.9402 0.2651 1.8036
H -2.8719 -1.1574 -3.0478
H -3.2122 1.1420 0.4321
C -1.8008 0.0949 1.1587
C 0.2581 3.9028 0.7193
H -1.1995 -1.4005 -2.6026
C -0.5038 -4.5907 1.5605
H 3.6826 3.1917 -1.2634
O 0.9756 1.9418 -1.2679
H -0.5506 3.3157 1.1578
H -2.6927 -3.0431 -0.5029
O -3.5892 -0.3918 -0.8112
N -2.1350 -1.1206 -2.3667
C -0.2458 1.2647 -1.1882
C -1.8365 -3.1644 0.1460
C -0.9978 -2.0863 0.4188
H 2.2976 -0.0128 -1.3240

## COc1coc(C(N)=O)n1, C5H6N2O3

Rotational constants (GHz): 4.195, 0.759, 0.645

16
COc1coc(C(N)=O)n1 C5H6N2O3
C -0.2346 -0.4615 -0.6700
O 0.7721 1.5994 3.1421
H 1.9290 3.4359 1.8277
H -0.5254 -2.8032 -1.7538
H -1.2298 -2.0214 0.6203
O -0.3092 -0.3763 1.5242
H -1.0354 -2.0902 -3.3026
H 1.5722 2.6924 0.2869
C 0.8906 1.6936 1.9395
C 0.3389 0.6709 1.0066
O -0.3306 -0.7518 -1.9705
C -1.0309 -1.9596 -2.2269
N 1.5147 2.6997 1.2888
N 0.4199 0.6833 -0.2892
C -0.6857 -1.1177 0.4344
H -2.0557 -1.8934 -1.8575

## CSCNc1cccc(C(C)(C)C)c1, C12H19NS

Rotational constants (GHz): 0.930, 0.370, 0.309

33
CSCNc1cccc(C(C)(C)C)c1 C12H19NS
H 1.6055 -1.9545 2.9479
H 1.8114 1.6172 1.7986
H 2.6702 -2.2836 -1.4291
H 2.7726 0.2204 2.2842
H -0.1558 -2.0378 2.9507
H -0.5967 0.9475 3.5711
N -1.4305 -0.5596 -2.3385
H 0.7995 -1.7995 -2.9635
C -0.3594 -0.7769 -1.4694
H -1.9000 2.1762 -4.3498
H -0.7332 1.5193 1.9089
C 0.6966 -1.3789 3.1175
H -2.9424 0.2166 -1.1371
H -1.5356 0.0207 2.4042
C 1.7583 -1.3301 0.2591
C -0.3995 -0.3574 -0.1364
H -1.2530 0.2006 0.2120
H -0.7983 3.3703 -3.6459
S -1.8842 2.1631 -1.9351
C 0.6258 -0.1589 2.1927
C -0.6386 0.6278 2.5296
C 1.8345 0.7467 2.4543
H 0.6866 -1.0599 4.1610
H -1.1812 -0.6455 -3.3091
C 0.7591 -1.4702 -1.9325
C 1.8067 -1.7438 -1.0657
C 0.6507 -0.6257 0.7396
H 1.8244 1.0937 3.4889
C -2.4356 0.4262 -2.0780
H -3.1745 0.3677 -2.8747
H 2.5897 -1.5516 0.9132
H -0.3143 1.6724 -3.6982
C -1.1584 2.3475 -3.5708

## C#CCNS(=O)(=O)CC(F)(F)F, C5H6F3NO2S

Rotational constants (GHz): 1.026, 0.794, 0.541

18
C#CCNS(=O)(=O)CC(F)(F)F C5H6F3NO2S
O -0.0268 -2.6096 0.6518
C 0.6485 -0.1725 1.2583
C 0.1052 0.0310 -2.0922
H -0.4228 -0.1136 -3.0328
H -0.5112 3.4829 -0.8090
H 0.8919 0.7483 0.7331
C -0.3287 2.5036 -1.1779
H 1.4486 -0.4225 1.9520
O 1.9435 -1.5462 -0.4573
C -0.1231 1.3959 -1.6045
H -1.3173 -1.0101 -0.9277
N -0.3377 -1.0128 -1.1731
C -0.6301 0.0249 2.0381
S 0.6146 -1.4929 0.0523
H 1.1635 -0.1335 -2.2821
F -1.7080 0.0676 1.2419
F -0.5794 1.1905 2.6933
F -0.8306 -0.9309 2.9359

## CC(=O)[C@@H]1C[C@@H]1Oc1nccnn1, C8H9N3O2

Rotational constants (GHz): 1.439, 0.653, 0.560

22
CC(=O)[C@@H]1C[C@@H]1Oc1nccnn1 C8H9N3O2
H -0.6278 2.0035 1.1772
H 4.1318 -1.3522 0.3736
H -0.8981 -0.0273 -2.3773
C -1.0273 -0.5643 -1.4492
C -1.8805 0.1045 -0.3946
H -2.2827 1.8514 1.7571
C 1.1748 -0.6415 -0.6647
O 0.0979 -1.3142 -1.0731
N 2.2081 1.3341 -0.1833
H -3.1431 -1.1038 -1.7919
N 2.2088 -1.4288 -0.3390
C -1.4258 0.0371 1.0232
H 4.1162 1.1816 0.5360
H -2.2680 -2.0493 -0.4742
C 3.2632 -0.7710 0.0919
H -0.9465 1.2060 2.7433
C -1.3101 1.3585 1.7319
C -2.3271 -1.1632 -1.0896
C 3.2621 0.6259 0.1796
O -1.1386 -1.0156 1.5533
H -2.3140 1.0437 -0.7060
N 1.1265 0.6849 -0.6243

## COC(=O)[C@@H]1CCC[C@@H]1B(O)O, C7H13BO4

Rotational constants (GHz): 1.114, 0.836, 0.642

25
COC(=O)[C@@H]1CCC[C@@H]1B(O)O C7H13BO4
O -1.1701 -0.2853 -0.9778
O -0.7454 -2.1639 1.1149
H -0.3711 1.6757 1.4926
B 0.1313 -1.3503 1.7715
C -2.3305 -0.5308 -1.7882
C -0.0453 1.0732 0.6473
H -2.0554 -1.3434 -2.4511
H 0.3882 2.5768 -0.9100
H -0.0574 -2.4122 3.3742
H -0.8976 -1.8499 0.2186
H 2.6986 1.1498 -1.2820
C 1.7049 -0.4523 -0.1436
C 0.9089 1.8677 -0.2671
H 1.5062 0.3235 1.8506
H 2.7129 -0.7261 0.1642
C 1.6942 0.8047 -1.0440
C -1.3102 0.7517 -0.1087
H 1.1956 0.5834 -1.9860
O 0.4231 -1.6383 3.0708
H 1.2963 -1.3035 -0.6865
H -2.5851 0.3602 -2.3545
O -2.3377 1.3691 -0.0174
H 1.5782 2.4372 0.3780
C 0.8424 -0.1082 1.0973
H -3.1750 -0.8090 -1.1632